Geometry (calculated, isolated molecules, Å, at the energy minimum)

43
C12H19BN4O5S2
O -2.9559 -2.1957 -3.8519
H -3.1480 -3.0282 -3.4170
C 0.5839 2.2374 -1.0556
H 2.1244 1.9141 4.6030
C -0.4866 -0.0127 -1.3781
C 0.7833 0.7245 -0.9478
B 1.2752 0.2782 0.4873
H 0.9349 2.3596 -3.1765
H 2.4067 0.1662 2.8463
C 1.8509 2.1108 3.5673
C 1.9765 -1.9836 -0.0447
H 2.6786 2.6214 3.0790
N -2.2988 -3.1596 2.1800
N -0.9067 -2.2013 0.5874
S -1.8643 0.2484 -0.1237
H 1.5062 2.7546 -0.7923
O 2.2122 -3.0925 0.6668
O 1.9595 -1.9386 -1.2424
N -0.9293 0.4220 -2.6688
C -1.8316 -1.2753 0.6942
C -1.8108 -0.3968 -3.3430
H 1.5375 0.4146 -1.6780
O 1.1975 1.1573 1.4989
H -1.9590 2.2110 -2.2323
C 1.5304 0.8148 2.8584
S -3.0423 -1.7218 1.8363
C 0.3592 0.0826 3.4809
O 1.8186 -0.9707 0.8074
C -1.1176 1.8592 -2.8455
C -1.2241 -3.2241 1.4352
H 0.5752 -0.1537 4.5224
C 0.1447 2.6108 -2.4658
H -0.5751 -4.0848 1.4961
H -0.1685 2.5602 -0.3309
H -0.3474 -1.0897 -1.4000
H -1.3787 2.0329 -3.8888
H 0.9817 2.7674 3.5544
H 2.3480 -3.7913 0.0178
H -0.5326 0.7081 3.4423
H -0.0444 3.6822 -2.5425
H -2.1879 -0.0197 -4.2885
H 0.1596 -0.8484 2.9519
N -2.1351 -1.5495 -2.8990
SMILES: CC(C)OB(OC(=O)O)[C@@H]1CCCN(/C=N/O)[C@@H]1Sc1ncns1

43
C12H19BN4O5S2
H -1.7990 2.9027 0.8599
N -0.6730 -1.9788 2.1310
C 1.6375 -0.9756 -3.0927
H 0.3342 2.7738 3.0318
C 1.4514 -2.2585 -2.3011
B -0.1919 1.4030 -0.5206
H -0.8416 -2.3850 4.2036
H 0.7768 -0.8627 0.6905
S -1.1650 -1.5442 -0.5249
N -2.6626 -2.4767 3.2200
C -0.9209 3.5109 -1.4077
H 4.0491 -4.6817 -1.0424
H -1.8096 4.9361 -2.1828
H 0.4595 -2.6824 -2.5075
C 0.6563 0.0971 -2.6394
C -1.5208 -1.9209 1.1319
H -0.3659 -0.2053 -2.8889
C -0.3125 3.3249 2.3498
H 2.1949 -2.9965 -2.5703
O -0.2737 1.5022 0.8085
H 0.8350 1.0346 -3.1658
H -2.6823 2.0681 3.0398
O -0.1230 4.1979 -0.8260
C 0.6425 -1.0047 -0.3781
N 2.6631 -3.9795 -0.0265
H 0.2989 3.9289 1.6843
S -3.1295 -2.2571 1.6488
C -1.3678 -2.2900 3.2659
H 1.7983 0.6578 -0.9210
C 0.7752 0.3151 -1.1316
C -1.1588 2.3565 1.5550
C 1.8093 -3.0270 0.0283
H -0.9533 3.9837 2.9350
H -1.3752 0.8741 3.0897
C -2.0115 1.4638 2.4305
O 3.4593 -3.9402 -1.1911
N 1.5589 -1.9927 -0.8621
H 1.2418 -3.0041 0.9513
H 2.6610 -0.6211 -2.9539
O -1.9031 3.9775 -2.1854
H -2.6105 0.7843 1.8258
H 1.5044 -1.1956 -4.1525
O -0.9560 2.1875 -1.4088
SMILES: CC(C)OB(OC(=O)O)[C@@H]1CCCN(/C=N\O)[C@@H]1Sc1ncns1

43
C12H19BN4O5S2
C 0.3095 2.5304 -0.1058
H 2.2152 1.5098 -0.0756
H -1.5751 1.5600 -0.5056
B -0.0458 0.2161 -1.2113
C -0.5724 1.2771 -0.1677
O 2.4398 0.3150 -2.4637
H 3.4761 -1.2865 3.2822
H -0.3328 -1.0648 2.9863
H -0.2015 3.3013 0.4769
N -3.5768 0.4229 0.7829
S -4.7708 1.9149 2.4295
H 0.6274 -1.7607 -2.7485
N -5.7277 1.0614 1.3852
C -4.9322 0.3571 0.6208
S -1.7526 1.6680 2.3710
O 1.3844 1.0199 -4.3227
C 1.6480 2.2066 0.5471
H 2.2470 3.1110 0.6595
H 2.0970 -3.5280 -1.7705
C -0.7073 0.6295 1.2034
C 1.4357 1.5811 1.9150
C 0.4537 -2.1493 -1.7435
H 2.5036 -1.9222 -1.1418
C 0.6229 -0.6351 2.7095
H 0.4526 2.9308 -1.1097
H 1.5643 -3.0502 -0.1496
H -5.3467 -0.2816 -0.1443
H -0.8598 -3.5397 -0.7755
C 1.7399 -2.6958 -1.1649
C 1.4340 0.6377 -3.0426
O 0.2216 0.6892 -2.5216
H -0.3705 -4.0152 -2.4085
H 0.9613 2.3086 2.5873
H -1.5728 -2.7371 -2.1819
N 1.6203 -1.2285 3.2513
O 2.8616 -0.7164 2.8165
O 0.0172 -1.0756 -0.8924
C -3.3227 1.2552 1.7677
C -0.6594 -3.1731 -1.7813
H 2.2923 0.9896 -4.6430
H 2.3736 1.2761 2.3594
H -1.2480 -0.3087 1.1241
N 0.5759 0.3996 1.7965
SMILES: CC(C)OB(OC(=O)O)[C@@H]1CCCN(/C=N\O)[C@H]1Sc1ncns1

43
C12H21BFNO7
H 0.0760 0.8948 -2.7350
C -2.6386 2.5675 1.3018
H -1.9487 -2.3048 -1.0791
H 1.6584 3.0822 1.0169
F -1.7904 0.2734 -1.0003
C -0.4022 0.0230 -0.8521
C 0.1843 -0.0762 -2.2523
H -3.5705 2.3280 1.8129
C 3.5412 2.1065 0.6955
H 4.1668 2.9403 1.0132
H 0.7477 -2.8148 -2.3776
H -0.9396 -1.2760 0.7867
C -0.3040 -2.5349 -2.4115
C -0.7594 -3.7807 -0.2149
O 1.7604 -2.3594 -0.2018
C -0.3639 -1.3400 -0.1320
H -1.8964 0.5678 1.3115
H -0.7830 -5.6300 -0.4137
C -0.4657 -1.1766 -3.0806
C 2.2272 2.6546 0.1934
N 1.0413 -1.5567 0.3598
H -2.3180 3.5620 1.6106
H 2.9078 0.4796 1.5565
H -0.9334 2.4786 3.4777
O -0.3619 1.9171 0.9833
H 1.2571 -0.2554 -2.1539
H 2.4074 3.4194 -0.5632
C -1.5752 1.5509 1.6529
B 0.2498 1.2375 -0.0046
O -0.6558 -3.8459 0.9827
O 1.3739 -0.8554 1.3086
H -2.1634 1.2230 3.6936
H -2.8210 2.5721 0.2292
H -0.0156 -1.1993 -4.0727
H 4.0526 1.5893 -0.1220
O 1.4831 1.6058 -0.4313
H -1.5256 -0.9519 -3.2145
C -1.2706 1.5013 3.1344
H -0.8294 -3.3053 -2.9717
C -0.8714 -2.4891 -0.9924
O 3.3911 1.2688 1.8197
H -0.4866 0.7742 3.3381
O -0.8356 -4.8655 -1.0017
SMILES: CC(C)OB(OCCO)[C@@]1(F)CCC[C@@H](C(=O)O)[C@H]1[N+](=O)[O-]

43
C12H21BFNO7
C 1.7107 0.4047 2.1271
H -2.0674 -2.4933 -0.0622
H -0.2376 -1.4449 2.6430
C -1.9655 -2.3862 -1.1385
O 0.1021 -3.5264 -1.0247
H -2.9598 -2.4033 -1.5840
F -2.2607 -0.6939 1.2691
C 0.3008 2.3899 -2.8729
N -1.3697 1.0879 2.9647
H 0.9852 1.7416 0.6224
C -0.9333 -0.3115 0.9695
H 2.1105 -1.6844 1.8057
O 1.9531 3.0448 3.0455
H -1.0003 -3.3533 -2.7777
H 1.4734 0.1243 -4.0070
C -0.7355 1.0810 1.5958
H -0.8020 0.5607 -3.0969
C 1.2801 0.0702 -2.9359
C 1.4521 -0.9122 1.4097
H 0.6619 -4.1963 -1.4191
O -0.7071 0.6649 3.9052
C 0.9544 2.7669 2.4398
C -0.0003 -1.3457 1.5819
H 0.4812 2.5341 -3.9374
H -0.5694 2.9763 -2.5848
C 0.0825 0.9244 -2.5735
B -0.8201 -0.2434 -0.6359
O -1.3585 -1.1500 -1.4826
H 0.1207 4.3828 2.8727
H 2.1643 0.4272 -2.4070
C 0.7422 1.4899 1.6587
H 1.1660 2.7597 -2.3229
H -1.6860 -4.4502 -1.5562
H -1.3141 1.8197 1.0507
O -0.1023 3.6021 2.3503
C -1.1438 -3.5124 -1.7062
O -2.5075 1.5087 3.0439
H 1.1045 -0.9698 -2.6652
O -0.1552 0.8175 -1.1578
H 1.6043 0.2668 3.2009
H 1.6855 -0.8166 0.3450
H 2.7251 0.7556 1.9458
H -0.1645 -2.3079 1.1010
SMILES: CC(C)OB(OCCO)[C@@]1(F)CCC[C@H](C(=O)O)[C@@H]1[N+](=O)[O-]

43
C12H21BFNO7
O -0.8918 -1.8627 0.2049
H 1.9142 -3.2378 -3.2925
H 0.1932 1.8154 3.5007
O -3.2399 0.2477 3.1734
H 0.4385 -0.6609 2.7344
O -1.3599 -2.2558 2.2798
C 1.7440 -1.5707 -1.9480
H 0.0529 2.7286 0.5906
C -0.3545 2.0109 2.5767
C -0.0889 -0.3556 1.8310
H 1.1570 3.3360 1.8174
O -2.4938 -1.0344 -2.2416
H 0.2587 -2.6444 -3.0720
B 0.3163 0.0972 -0.7349
H -1.6139 2.2075 -2.2039
C -1.1080 0.7378 2.1689
C -2.6942 0.3599 -2.1544
C -2.0450 0.3089 3.2750
H -1.7208 0.9380 1.2931
O 0.8553 -0.4483 -1.8392
C 3.1675 -1.0708 -2.0635
C 1.3007 -2.3459 -3.1696
H 1.6359 -2.1900 -1.0603
H 2.2853 1.6383 0.3726
C 1.5998 1.3407 1.1669
H 1.4006 -1.7278 -4.0617
H -3.2484 0.6479 -3.0477
H 3.4608 -0.5265 -1.1682
H -1.0835 2.7931 2.7902
F 1.9122 -0.9658 0.8333
H 2.2060 1.1253 2.0516
N -0.8359 -1.6000 1.4027
O -0.7428 0.9494 -0.8637
H -0.7520 0.8306 -2.9346
H -2.0539 -0.2425 5.0586
H 3.2600 -0.4130 -2.9276
C 0.6092 2.4543 1.4855
H -3.3005 0.6199 -1.2811
O -1.3877 0.0437 4.4213
H 3.8497 -1.9104 -2.1938
C -1.4014 1.1414 -2.1187
C 0.9158 0.0343 0.7615
H -2.1168 -1.3435 -1.4134
SMILES: CC(C)OB(OCCO)[C@@]1(F)CCC[C@H](C(=O)O)[C@H]1[N+](=O)[O-]